**Calculated interaction energies of C[SiH2]CS and CSC, S···S (gas phase, molecules kept rigid in the shapes that they have in contact, zero with the same shapes far apart, from a machine-learned potential, ±0.4 kJ/mol)**

distance (Å)  energy (kJ/mol)
3.51          -8.5
3.71          -14.5
3.91          -15.9
4.11          -15.1
4.31          -13.4
4.61          -10.5
4.91          -7.9
5.41          -4.8
5.91          -2.9
6.91          -1.2
7.91          -0.5
9.91          -0.2